A distorted molecule: calculated forces (eV/Å, ±0.009) and positions (Å); atoms in the order of the SMILES, hydrogens last

## C#CCC(=O)C[Si](C)(C)C

Energy above the relaxed shape: 8.959 eV

{"atoms": ["C", "C", "C", "C", "O", "C", "Si", "C", "C", "C", "H", "H", "H", "H", "H", "H", "H", "H", "H", "H", "H", "H", "H", "H"],
 "forces": [[0.18, 6.211, 4.03], [-1.197, 12.253, 9.841], [-4.845, -5.634, -6.091], [1.721, -0.644, 5.782], [0.221, -0.51, -0.997], [2.136, -1.845, 1.478], [0.997, 0.111, 0.405], [-2.977, 0.464, -3.033], [7.766, -7.72, -1.925], [12.985, 20.084, 17.06], [1.859, -15.166, -11.167], [1.925, 3.426, -2.448], [-0.502, 0.044, 0.849], [-0.501, 1.17, 0.043], [-0.393, 0.795, -1.577], [-0.212, 0.429, 2.018], [0.286, -0.887, 0.666], [1.768, 0.897, 0.369], [-0.759, -0.494, 0.164], [-5.95, 5.824, 1.753], [-1.195, 1.636, -0.863], [-11.428, -17.548, -16.371], [1.59, -1.872, -0.556], [-3.475, -1.022, 0.567]],
 "positions": [[-2.195, -1.593, -2.347], [-2.445, -0.743, -1.666], [-2.43, 0.614, -0.533], [-1.815, 0.419, 0.666], [-2.043, 1.213, 1.593], [-0.846, -0.664, 0.845], [0.929, 0.032, 0.414], [2.251, -1.423, 0.466], [1.351, 1.29, 1.832], [0.937, 0.797, -1.357], [-2.122, -2.26, -2.832], [-2.15, 1.422, -1.027], [-3.494, 0.768, -0.495], [-0.92, -1.642, 0.305], [-0.711, -0.96, 1.956], [2.061, -2.061, -0.493], [2.199, -1.916, 1.398], [3.179, -1.044, 0.177], [2.32, 1.782, 1.525], [0.734, 1.98, 1.919], [1.69, 0.585, 2.688], [0.584, 0.267, -1.816], [0.265, 1.773, -1.239], [2.111, 1.138, -1.64]]}